## Proton affinities (calculated, isolated molecules, 298.15 K, from a machine-learned potential, ±0.5 kcal/mol)

### CC(=O)OC1CCCCC1Cl

ion formed,atom,proton affinity (kcal/mol)
CC(=O)[OH+]C1CCCCC1Cl,O,186.7

### NC(F)C(=O)NCCc1ccccc1

ion formed,atom,proton affinity (kcal/mol)
NC(F)C(=[OH+])NCCc1ccccc1,O,219.8
[NH3+]C(F)C(=O)NCCc1ccccc1,N,216.6

### C=CCOP(=O)(O)OP(=O)(O)O

ion formed,atom,proton affinity (kcal/mol)
C=CCOP(O)(=[OH+])OP(=O)(O)O,O,205.8
C=CCOP(=O)(O)OP(O)(O)=[OH+],O,204.8
C=CCOP(=O)(O)[OH+]P(=O)(O)O,O,171.6

### O=[N+]([O-])c1ccc2ccc([N+](=O)[O-])nc2c1

ion formed,atom,proton affinity (kcal/mol)
O=[N+]([O-])c1ccc2ccc([N+](=O)[O-])[nH+]c2c1,N,205.3

### COC(=O)c1ccccc1C#N

ion formed,atom,proton affinity (kcal/mol)
COC(=O)c1ccccc1C#[NH+],N,201.5
COC(=[OH+])c1ccccc1C#N,O,201.5
C[OH+]C(=O)c1ccccc1C#N,O,182.5

### CC(=O)OCC(Cl)CCC=O

ion formed,atom,proton affinity (kcal/mol)
CC(=O)OCC(Cl)CCC=[OH+],O,202.2
CC(=O)[OH+]CC(Cl)CCC=O,O,196.7

### CN(C)C1CCCC1Cc1ccccc1

ion formed,atom,proton affinity (kcal/mol)
C[NH+](C)C1CCCC1Cc1ccccc1,N,240.8

### OC1CCC1O

ion formed,atom,proton affinity (kcal/mol)
OC1CCC1[OH2+],O,194.3

### CC(=O)c1cccc(Br)n1

ion formed,atom,proton affinity (kcal/mol)
CC(=O)c1cccc(Br)[nH+]1,N,216.9
CC(=[OH+])c1cccc(Br)n1,O,205.4

### CC(=O)CC=Cc1cccc(S)c1

ion formed,atom,proton affinity (kcal/mol)
CC(=[OH+])CC=Cc1cccc(S)c1,O,205.4
CC(=O)CC=Cc1cccc([SH2+])c1,S,192.7

### C=CC=C(C(=O)C(F)F)c1ccc(N)cc1

ion formed,atom,proton affinity (kcal/mol)
C=CC=C(C(=O)C(F)F)c1ccc([NH3+])cc1,N,210.1
C=CC=C(C(=[OH+])C(F)F)c1ccc(N)cc1,O,208.9

### COC(O)(CC1CCC1)C1CC1

ion formed,atom,proton affinity (kcal/mol)
C[OH+]C(O)(CC1CCC1)C1CC1,O,206.6